**Computed tautomers (gas phase, 298.15 K, ±0.5 kcal/mol)**

tautomer A: tautomer B, ΔH (A to B) (kcal/mol), ΔG (A to B) (kcal/mol), B at equilibrium (%)
C=C(O)Nc1ccnc(SC)n1: CSc1nccc(NC(C)=O)n1, -20.5, -21.4, >99
C=C(O)N=c1cc[nH]c(SC)n1: CSc1nccc(NC(C)=O)n1, -34.8, -35.7, >99
CSc1nccc(=NC(C)=O)[nH]1: CSc1nccc(NC(C)=O)n1, -8.5, -9.0, >99
CSc1nccc(N=C(C)O)n1: CSc1nccc(NC(C)=O)n1, -6.6, -7.4, >99
COC(O)=COP(=O)(O)OC: COC(=O)COP(=O)(O)OC, -26.3, -25.8, >99
C=CCCC(F)=CO: C=CCCC(F)C=O, -6.7, -7.0, >99
C=C(O)NCC#CCCl: CC(=O)NCC#CCCl, -24.4, -25.7, >99
CC(O)=NCC#CCCl: CC(=O)NCC#CCCl, -12.2, -13.0, >99
CC(O)=Nc1coc(C#N)n1: CC(=O)Nc1coc(C#N)n1, -7.9, -8.7, >99
C=C(O)Nc1coc(C#N)n1: CC(=O)Nc1coc(C#N)n1, -25.8, -26.1, >99
CC(C)C=CO: CC(C)CC=O, -8.9, -8.8, >99
CN=C(O)CP(=O)(OC)OC: CNC(=O)CP(=O)(OC)OC, -14.2, -14.4, >99
CNC(O)=CP(=O)(OC)OC: CNC(=O)CP(=O)(OC)OC, -10.9, -11.5, >99
CC1CCC(CN=O)C1: CC1CCC(C=NO)C1, -15.7, -15.4, >99